Binding of pairs of molecules, computed (gas phase, best geometry found, against the relaxed molecules far apart, ±0.4 kJ/mol)

pair,interaction energy (kJ/mol)
C=C(C)CC=N with bromomethane (CBr),-18
CS[C@@H](C)O with thiophene (c1ccsc1),-13
C=C(C)[C@@H](F)Cl with ethane (CC),-8
CSCO with ethylene (C=C),-15
CCP(C)C with fluoroform (FC(F)F),-16
CSCC(=O)Br with dimethyl ether (COC),-22
O=CCCC=O with tetrahydrofuran (C1CCOC1),-26
F/C=C/C[SiH3] with ethylene oxide (C1CO1),-18
C#CC=N with methanethiol (CS),-16
C#CCCF with benzene (c1ccccc1),-16
ethanol (CCO) with dimethyl disulfide (CSSC),-22
COC/C=C/N with methanethiol (CS),-19

20
C=C(C)CC=N and CBr, interaction energy -18 kJ/mol
C -0.5116 -2.0874 -1.9393
C -0.3196 -1.0599 -1.1099
C -0.0995 0.3423 -1.5911
C -0.2870 -1.2501 0.3878
C 1.1274 -1.1843 0.8799
N 1.5681 -0.1793 1.5255
H -0.5121 -1.9483 -3.0115
H -0.6818 -3.0877 -1.5653
H -0.0542 0.3851 -2.6769
H -0.9096 0.9879 -1.2461
H 0.8269 0.7509 -1.1838
H -0.8680 -0.4711 0.8830
H -0.7073 -2.2239 0.6424
H 1.7598 -2.0361 0.6166
H 2.5526 -0.3077 1.7511
C -0.3912 2.7298 1.5444
Br -2.2346 2.1469 1.3741
H -0.3300 3.3321 2.4420
H -0.1594 3.3169 0.6647
H 0.2311 1.8440 1.6124

22
CS[C@@H](C)O and c1ccsc1, interaction energy -13 kJ/mol
C 2.4391 -0.7184 -1.5612
S 1.1065 -1.6819 -0.8259
C -0.2998 -0.5994 -1.2853
C -0.7893 -0.8583 -2.6889
O -1.3697 -0.8420 -0.4116
H 2.4635 0.2857 -1.1393
H 3.3706 -1.2255 -1.3219
H 2.3405 -0.6627 -2.6432
H 0.0687 0.4267 -1.1832
H -1.5860 -0.1571 -2.9359
H -1.1749 -1.8733 -2.7564
H 0.0198 -0.7408 -3.4074
H -1.0921 -0.6005 0.4798
C -0.9659 0.2118 2.8632
C -1.4534 1.5257 2.6130
C -0.5507 2.2938 1.9347
S 0.8868 1.4277 1.5958
C 0.2927 0.0184 2.3641
H -1.5205 -0.5527 3.3849
H -2.4251 1.8799 2.9183
H -0.6558 3.3166 1.6155
H 0.8947 -0.8735 2.3910

20
C=C(C)[C@@H](F)Cl and CC, interaction energy -8 kJ/mol
C 0.8434 -1.6104 0.0422
C 1.4044 -0.4681 -0.3538
C 1.2816 0.1034 -1.7303
C 2.2153 0.3045 0.6334
F 3.4635 0.5576 0.1356
Cl 1.4547 1.8778 0.9993
H 0.2421 -2.2006 -0.6346
H 0.9660 -1.9781 1.0516
H 0.7975 1.0793 -1.6975
H 2.2659 0.2410 -2.1764
H 0.6966 -0.5567 -2.3658
H 2.3230 -0.2126 1.5818
C -2.1534 0.1884 1.3008
C -2.3367 0.5267 -0.1715
H -1.1923 0.5468 1.6657
H -2.9325 0.6451 1.9097
H -2.1924 -0.8879 1.4662
H -3.3011 0.1800 -0.5406
H -1.5610 0.0621 -0.7788
H -2.2848 1.6019 -0.3372